Conformers, calculated (isolated molecules, atoms numbered as in the SMILES, hydrogens last, machine-learned potential, ±0.1 kcal/mol):

C=C[C@H](O/C=C/OC(F)(F)F)P(C)C

conformer	shape	ΔE (kcal/mol)
1	C1-C2-C3-O4 -150°; C2-C3-O4-C5 74°; C3-O4-C5-C6 -4°; C5-C6-O7-C8 -120°; C6-O7-C8-F9 -177°	0.00
2	C1-C2-C3-O4 3°; C2-C3-O4-C5 136°; C3-O4-C5-C6 3°; C5-C6-O7-C8 -116°; C6-O7-C8-F9 -57°	0.90
3	C1-C2-C3-O4 -131°; C2-C3-O4-C5 68°; C3-O4-C5-C6 178°; C5-C6-O7-C8 -121°; C6-O7-C8-F9 -178°	0.95
4	C1-C2-C3-O4 11°; C2-C3-O4-C5 153°; C3-O4-C5-C6 8°; C5-C6-O7-C8 120°; C6-O7-C8-F9 -64°	1.54
5	C1-C2-C3-O4 10°; C2-C3-O4-C5 81°; C3-O4-C5-C6 -9°; C5-C6-O7-C8 7°; C6-O7-C8-F9 -63°	1.65

C=C[C@H](O/C=C/OC)[N+](=O)[O-]

conformer	shape	ΔE (kcal/mol)
1	C1-C2-C3-O4 -4°; C2-C3-O4-C5 165°; C3-O4-C5-C6 119°; C5-C6-O7-C8 1°; C2-C3-N9-O10 101°	0.00
2	C1-C2-C3-O4 -135°; C2-C3-O4-C5 171°; C3-O4-C5-C6 6°; C5-C6-O7-C8 0°; C2-C3-N9-O10 -97°	0.98
3	C1-C2-C3-O4 -138°; C2-C3-O4-C5 172°; C3-O4-C5-C6 118°; C5-C6-O7-C8 155°; C2-C3-N9-O10 82°	1.65
4	C1-C2-C3-O4 -138°; C2-C3-O4-C5 173°; C3-O4-C5-C6 2°; C5-C6-O7-C8 -140°; C2-C3-N9-O10 -98°	1.67
5	C1-C2-C3-O4 -121°; C2-C3-O4-C5 -38°; C3-O4-C5-C6 120°; C5-C6-O7-C8 1°; C2-C3-N9-O10 -86°	1.92

C=C[C@H](O/C=C\OC)[N+](=O)[O-]

conformer	shape	ΔE (kcal/mol)
1	C1-C2-C3-O4 -5°; C2-C3-O4-C5 168°; C3-O4-C5-C6 9°; C5-C6-O7-C8 134°; C2-C3-N9-O10 -70°	0.00
2	C1-C2-C3-O4 -138°; C2-C3-O4-C5 171°; C3-O4-C5-C6 5°; C5-C6-O7-C8 133°; C2-C3-N9-O10 -76°	0.44
3	C1-C2-C3-O4 -4°; C2-C3-O4-C5 167°; C3-O4-C5-C6 -159°; C5-C6-O7-C8 -1°; C2-C3-N9-O10 -70°	2.62
4	C1-C2-C3-O4 -137°; C2-C3-O4-C5 173°; C3-O4-C5-C6 148°; C5-C6-O7-C8 -162°; C2-C3-N9-O10 -92°	2.79
5	C1-C2-C3-O4 -142°; C2-C3-O4-C5 172°; C3-O4-C5-C6 -145°; C5-C6-O7-C8 172°; C2-C3-N9-O10 -85°	2.88